Torsional profiles of O=C(Br)CC(F)(F)F (computed, gas phase, the rest relaxed at each angle, atoms numbered as in the SMILES, hydrogens last, ±0.004 eV)

O1-C2-C4-C5 angle (degrees),energy (eV)
-120,0.071
-60,0.067
0,0.000
60,0.067
120,0.071
180,0.141